Relaxed molecules: calculated positions (Å); atoms in the order of the SMILES, hydrogens last

## CP(C)/N=C/C=C\[SiH3]

atom,x (Å),y (Å),z (Å)
C1,-0.437,1.473,2.359
P2,0.905,0.545,1.519
C3,1.554,1.868,0.438
N4,0.094,-0.351,0.310
C5,-1.096,-0.800,0.411
C6,-1.660,-1.641,-0.649
C7,-0.972,-1.963,-1.758
Si8,0.774,-1.425,-2.167
H9,0.021,2.255,2.966
H10,-0.996,0.823,3.031
H11,-1.122,1.931,1.643
H12,0.756,2.360,-0.119
H13,2.264,1.435,-0.265
H14,2.076,2.603,1.049
H15,-1.739,-0.585,1.271
H16,-2.674,-1.993,-0.498
H17,-1.483,-2.589,-2.481
H18,0.902,0.035,-2.327
H19,1.048,-2.026,-3.495
H20,1.784,-1.957,-1.237

Double bonds: N4=C5, C6=C7

N4=C5 E: P2 and C6 on opposite sides
C6=C7 Z: C5 and Si8 on the same side

## Nc1ccc(-c2ccnc(CCO)n2)cc1

atom,x (Å),y (Å),z (Å)
N1,3.630,3.639,1.899
C2,2.780,2.732,1.279
C3,2.765,2.604,-0.112
C4,1.876,1.742,-0.730
C5,0.973,0.978,0.015
C6,0.021,0.051,-0.621
C7,-0.211,0.032,-2.001
C8,-1.118,-0.890,-2.478
N9,-1.773,-1.741,-1.682
C10,-1.508,-1.641,-0.373
C11,-2.232,-2.574,0.556
C12,-3.573,-3.056,0.023
O13,-3.439,-3.931,-1.077
N14,-0.644,-0.790,0.182
C15,0.995,1.108,1.407
C16,1.878,1.972,2.030
H17,4.455,3.878,1.377
H18,3.834,3.441,2.864
H19,3.457,3.185,-0.710
H20,1.907,1.657,-1.806
H21,0.281,0.713,-2.678
H22,-1.339,-0.959,-3.536
H23,-1.594,-3.442,0.739
H24,-2.359,-2.063,1.511
H25,-4.090,-3.613,0.802
H26,-4.194,-2.193,-0.240
H27,-2.955,-3.423,-1.740
H28,0.306,0.518,1.992
H29,1.872,2.065,3.108

Aromatic bonds: C2:C3, C2:C16, C3:C4, C4:C5, C5:C15, C6:C7, C6:N14, C7:C8, C8:N9, N9:C10, C10:N14, C15:C16

## CC#C[C@H](O)[C@@H](C)O

atom,x (Å),y (Å),z (Å)
C1,-1.268,2.150,1.980
C2,-0.693,0.946,1.387
C3,-0.234,-0.072,0.928
C4,0.372,-1.271,0.326
O5,1.497,-1.714,1.057
C6,0.772,-0.991,-1.126
C7,-0.399,-0.621,-2.010
O8,1.785,0.008,-1.137
H9,-0.616,2.540,2.759
H10,-2.237,1.933,2.424
H11,-1.403,2.927,1.230
H12,-0.348,-2.090,0.348
H13,2.207,-1.096,0.847
H14,1.261,-1.891,-1.496
H15,-1.145,-1.415,-2.014
H16,-0.876,0.292,-1.650
H17,-0.056,-0.459,-3.029
H18,1.381,0.824,-0.826

Triple bond: C2#C3

C4 [C@H]: H12, O5, C6 anticlockwise seen from C3
C6 [C@@H]: H14, C7, O8 clockwise seen from C4